# Torsional profiles, calculated (gas phase, the rest relaxed at each angle, atoms numbered as in the SMILES, hydrogens last, ±0.004 eV)

## C=C(C)C=C=O

C1-C2-C4-C5 angle (degrees),relative energy (eV)
0,0.080
30,0.086
60,0.142
90,0.230
120,0.197
150,0.061
180,0.000
210,0.061
240,0.197
270,0.230
300,0.142
330,0.086

## CP(C)c1ccc(-c2ccc(Cl)cc2)o1

C6-C7-C8-C9 angle (degrees),relative energy (eV)
0,0.000
30,0.023
60,0.114
90,0.191
120,0.112
150,0.022
180,0.000
210,0.022
240,0.112
270,0.191
300,0.114
330,0.023

## O=[N+]([O-])C1=CCCS1(=O)=O

O1-N2-C4-C5 angle (degrees),relative energy (eV)
0,0.006
30,0.020
60,0.116
90,0.187
120,0.116
150,0.019
180,0.006
210,0.019
240,0.116
270,0.187
300,0.116
330,0.020

## O=[N+]([O-])c1ccc([C@@H]2CN2)cc1

C6-C7-C8-C9 angle (degrees),relative energy (eV)
0,0.110
30,0.029
60,0.001
90,0.036
120,0.088
150,0.121
180,0.108
210,0.028
240,0.000
270,0.036
300,0.090
330,0.121

## C=CCC(C)C

C2-C3-C4-C5 angle (degrees),relative energy (eV)
0,0.216
30,0.098
60,0.014
90,0.074
120,0.139
150,0.040
180,0.000
210,0.040
240,0.139
270,0.074
300,0.014
330,0.098